**Geometry, computed (gas phase, Å, at the energy minimum)**

CC(C)(C)[C@@H]1CO[C@@H](P(=O)(O)O)C1, C8H17O4P:

Rotational constants (GHz): 1.467, 0.400, 0.376

30
C8H17O4P
C 1.0889 2.1264 0.8725
C -0.1387 1.7043 0.0656
C -0.1431 2.4658 -1.2607
C -1.3968 2.0720 0.8523
C -0.0315 0.2010 -0.2358
C -1.1341 -0.3948 -1.1001
O -1.0511 -1.8153 -0.9143
C -0.3523 -2.0934 0.3159
P 1.1380 -2.9983 -0.1900
O 2.2600 -2.1547 -0.5968
O 0.5629 -4.0144 -1.2557
O 1.4743 -3.9704 1.0187
C -0.0552 -0.7465 0.9665
H 1.1116 1.6356 1.8459
H 1.0795 3.2039 1.0420
H 2.0079 1.8719 0.3431
H -1.0376 2.2445 -1.8449
H -0.1216 3.5413 -1.0814
H 0.7294 2.2048 -1.8616
H -1.4189 1.5941 1.8314
H -2.3087 1.8037 0.3190
H -1.4190 3.1502 1.0157
H 0.9163 0.0347 -0.7553
H -1.0096 -0.1969 -2.1619
H -2.1251 -0.0565 -0.7865
H -0.9742 -2.7400 0.9368
H -0.0771 -3.5596 -1.8186
H 2.3970 -3.8731 1.2708
H -0.8579 -0.4868 1.6567
H 0.8871 -0.7534 1.5106

CC(C)[C@@H]1C[C@@H](C#N)CO1, C8H13NO:

Rotational constants (GHz): 3.011, 0.732, 0.627

23
C8H13NO
C -0.2882 -0.1688 2.4323
C 0.4716 -0.7274 1.2347
C 1.9594 -0.8391 1.5386
C 0.2298 0.1444 0.0201
C -1.2286 0.2082 -0.4594
C -1.1043 0.2380 -2.0025
C -1.8034 1.3552 -2.6276
N -2.3437 2.2531 -3.1173
C 0.4207 0.2935 -2.2197
O 0.9530 -0.3670 -1.0967
H -1.3624 -0.1270 2.2536
H 0.0551 0.8414 2.6643
H -0.1186 -0.7866 3.3133
H 0.0828 -1.7222 0.9964
H 2.3741 0.1433 1.7726
H 2.1241 -1.4850 2.4006
H 2.5045 -1.2450 0.6900
H 0.5897 1.1627 0.2280
H -1.7723 -0.6821 -0.1473
H -1.7503 1.0811 -0.0757
H -1.4966 -0.6841 -2.4267
H 0.7559 1.3357 -2.2540
H 0.7478 -0.2222 -3.1176

CC(C)[C@@H]1C[C@H](C2CC2)CO1, C10H18O:

Rotational constants (GHz): 2.706, 0.538, 0.469

29
C10H18O
C 0.3797 1.7280 3.1253
C 0.2162 0.4095 2.3813
C -0.8155 -0.4763 3.0695
C -0.1781 0.6518 0.9357
C -0.2667 -0.5871 0.0581
C -0.0377 -0.0092 -1.3348
C 0.3806 -0.9985 -2.3814
C -0.6648 -1.7573 -3.1459
C 0.1417 -0.6879 -3.8322
C 1.0159 1.0550 -1.0391
O 0.8061 1.4816 0.3053
H -0.5731 2.2606 3.1646
H 0.7075 1.5543 4.1503
H 1.1058 2.3674 2.6295
H 1.1802 -0.1081 2.3641
H -0.8947 -1.4546 2.5966
H -0.5523 -0.6284 4.1157
H -1.8006 -0.0057 3.0411
H -1.1416 1.1827 0.9205
H -1.2147 -1.1134 0.1507
H 0.5429 -1.2778 0.3131
H -0.9586 0.4829 -1.6642
H 1.2914 -1.5389 -2.1527
H -1.6986 -1.5374 -2.9219
H -0.4642 -2.7857 -3.4039
H 0.8835 -0.9960 -4.5525
H -0.3573 0.2422 -4.0620
H 0.9467 1.9167 -1.7031
H 2.0204 0.6295 -1.1276

CC(C)[C@@H]1C[C@H](F)CO1, C7H13FO:

Rotational constants (GHz): 3.095, 1.016, 0.870

22
C7H13FO
C 1.6613 1.3405 0.9180
C 0.2609 1.2267 0.3273
C -0.7490 1.9944 1.1694
C -0.1352 -0.2308 0.2046
C 0.7436 -1.0764 -0.7301
C -0.2443 -2.0034 -1.4378
F -0.2980 -1.6854 -2.7923
C -1.5696 -1.6676 -0.7799
O -1.4439 -0.3272 -0.3508
H 2.4104 0.8581 0.2906
H 1.9427 2.3864 1.0324
H 1.6974 0.8774 1.9063
H 0.2641 1.6389 -0.6862
H -0.4817 3.0495 1.2198
H -0.7676 1.6044 2.1893
H -1.7499 1.9077 0.7539
H -0.1483 -0.6844 1.2079
H 1.2180 -0.4502 -1.4850
H 1.5177 -1.6223 -0.1962
H 0.0090 -3.0597 -1.3763
H -2.4087 -1.7463 -1.4651
H -1.7290 -2.3303 0.0802